## Geometry and vibrations, calculated (gas phase, Å, at the energy minimum)

### OCCOB(O)c1nc(OC(F)(F)F)co1, C6H7BF3NO5

Harmonic vibrations (cm^-1): 5, 8, 41, 45, 78, 87, 111, 150, 168, 210, 243, 314, 332, 354, 398, 405, 449, 479, 516, 555, 604, 625, 627, 666, 694, 717, 756, 763, 786, 858, 914, 921, 964, 1028, 1052, 1080, 1120, 1136, 1143, 1186, 1216, 1237, 1263, 1287, 1290, 1319, 1364, 1388, 1397, 1402, 1443, 1484, 1508, 1516, 1571, 1635, 3023, 3058, 3108, 3118, 3321, 3823, 3826
Zero-point energy: 407.9 kJ/mol
Entropy at 298.15 K (vibrations below 60 cm^-1 counted as 60): 526.1 J/(mol K)
Rotational constants (GHz): 1.602, 0.180, 0.168

23
OCCOB(O)c1nc(OC(F)(F)F)co1
O 0.335 1.224 -0.131
H 1.482 -3.187 1.414
O 3.800 -2.230 0.482
C -0.591 0.239 -0.062
C -2.756 4.075 -0.070
H 0.818 -3.631 -0.174
H 3.434 -1.344 0.420
H 3.262 -4.106 -0.036
F -3.947 4.597 -0.261
C 2.904 -3.089 -0.191
O -1.189 -2.189 0.206
H -2.057 -1.779 0.145
F -2.412 4.234 1.204
C -1.682 2.030 -0.286
H 2.897 -2.886 -1.266
O -2.822 2.771 -0.423
C -0.372 2.377 -0.284
F -1.870 4.750 -0.805
N -1.816 0.681 -0.147
O 1.103 -1.599 0.165
C 1.503 -2.963 0.348
B -0.200 -1.268 0.115
H 0.173 3.296 -0.364

### OCCOB(O)c1nnc(NO)[nH]1, C4H9BN4O4

Harmonic vibrations (cm^-1): 40, 77, 88, 94, 114, 133, 152, 187, 246, 317, 332, 387, 400, 443, 476, 509, 546, 596, 605, 634, 650, 695, 735, 765, 826, 910, 956, 1029, 1043, 1050, 1052, 1085, 1106, 1107, 1119, 1161, 1256, 1306, 1327, 1362, 1381, 1396, 1407, 1422, 1458, 1468, 1512, 1523, 1533, 1557, 1618, 3019, 3079, 3103, 3140, 3523, 3665, 3709, 3821, 3858
Zero-point energy: 443.3 kJ/mol
Entropy at 298.15 K (vibrations below 60 cm^-1 counted as 60): 471.6 J/(mol K)
Rotational constants (GHz): 1.355, 0.476, 0.366

22
OCCOB(O)c1nnc(NO)[nH]1
H -1.675 1.011 -2.912
O -1.692 0.804 -1.976
H 3.363 0.916 -1.877
B -0.512 0.262 -1.553
H -1.579 -0.322 3.920
H 1.978 1.245 -0.837
C -1.235 -0.339 1.986
C -0.494 -0.107 -0.033
N -2.106 -0.452 3.065
N 0.499 -0.514 0.731
N 0.035 -0.653 2.021
N -1.622 0.006 0.744
O -3.075 0.594 2.997
O 3.309 -0.213 -0.210
C 2.615 0.452 -1.237
O 0.497 0.084 -2.427
C 1.736 -0.519 -2.030
H 1.538 -1.389 -1.408
H 2.621 -0.505 0.405
H -3.902 0.123 3.124
H 2.217 -0.844 -2.949
H -2.517 0.361 0.457

### OCCO/C(=N/O)n1nncc1NC[C@@H]1CCCN1, C10H18N6O3

Harmonic vibrations (cm^-1): 17, 27, 42, 49, 58, 74, 90, 119, 130, 167, 199, 211, 228, 264, 276, 287, 308, 342, 349, 368, 369, 414, 505, 525, 547, 577, 590, 632, 669, 689, 701, 722, 743, 783, 790, 847, 863, 882, 890, 906, 919, 942, 948, 983, 1009, 1014, 1041, 1048, 1066, 1093, 1105, 1112, 1124, 1139, 1143, 1164, 1185, 1207, 1226, 1231, 1249, 1269, 1294, 1300, 1310, 1331, 1334, 1348, 1368, 1376, 1381, 1394, 1396, 1396, 1424, 1435, 1446, 1468, 1489, 1499, 1503, 1510, 1516, 1524, 1530, 1634, 1721, 2974, 2979, 3007, 3045, 3061, 3066, 3069, 3082, 3091, 3110, 3116, 3127, 3153, 3285, 3504, 3550, 3828, 3846
Zero-point energy: 809.2 kJ/mol
Entropy at 298.15 K (vibrations below 60 cm^-1 counted as 60): 587.1 J/(mol K)
Rotational constants (GHz): 0.445, 0.285, 0.213

37
OCCO/C(=N/O)n1nncc1NC[C@@H]1CCCN1
N -2.028 -0.791 1.072
N 0.856 -0.942 -0.324
C -2.041 1.935 2.692
H -0.418 1.670 -1.283
O -0.903 2.621 3.177
N 0.037 -1.745 1.781
C 1.635 1.409 -1.920
H 1.930 1.469 -0.875
C 1.895 -1.072 -1.326
H -2.000 1.813 1.608
O -1.063 -0.242 3.067
C -2.205 0.588 3.354
H -2.659 -1.499 -0.527
N 0.292 -0.254 -2.983
H 0.179 1.461 -4.260
N 1.530 -3.128 2.431
H -3.115 0.089 3.026
C 0.202 1.901 -2.148
C 1.641 -0.051 -2.424
N 0.421 -2.592 2.799
H -0.063 -0.946 -0.752
H -0.142 2.051 3.044
C 0.949 -1.767 0.766
O -1.870 -1.678 -0.011
H 0.145 2.970 -2.341
H -2.904 2.553 2.935
H 1.922 -2.082 -1.756
C -0.247 1.060 -3.332
H 2.334 2.004 -2.506
H 2.804 -2.981 0.720
C 1.899 -2.659 1.201
C -1.082 -0.922 1.922
H 2.418 -0.177 -3.185
H 2.865 -0.882 -0.863
H -1.329 1.011 -3.443
H -2.192 0.693 4.435
H 0.308 -0.887 -3.770

### OCCO[C@@]1(Oc2ncn[nH]2)Cc2ncnnc2SC[C@@H]1CO, C12H16N6O4S

Harmonic vibrations (cm^-1): 26, 40, 52, 65, 76, 87, 97, 107, 119, 143, 172, 177, 199, 232, 251, 263, 278, 293, 306, 320, 345, 370, 382, 416, 428, 439, 466, 492, 502, 534, 554, 590, 632, 664, 680, 705, 723, 758, 779, 814, 819, 829, 866, 905, 914, 919, 927, 935, 954, 963, 975, 1022, 1044, 1050, 1060, 1063, 1087, 1094, 1118, 1123, 1128, 1136, 1155, 1168, 1173, 1213, 1224, 1233, 1242, 1264, 1278, 1288, 1305, 1310, 1318, 1336, 1359, 1363, 1372, 1396, 1404, 1407, 1417, 1429, 1441, 1453, 1468, 1502, 1504, 1515, 1524, 1525, 1548, 1569, 1608, 3017, 3032, 3057, 3069, 3080, 3081, 3084, 3122, 3122, 3136, 3142, 3211, 3275, 3485, 3827, 3839
Zero-point energy: 797.9 kJ/mol
Entropy at 298.15 K (vibrations below 60 cm^-1 counted as 60): 623.1 J/(mol K)
Rotational constants (GHz): 0.315, 0.194, 0.173

39
OCCO[C@@]1(Oc2ncn[nH]2)Cc2ncnnc2SC[C@@H]1CO
H -2.597 -0.728 -0.332
C -1.701 -1.298 -0.595
H 0.587 -2.894 -0.839
C 1.293 0.754 -0.106
H -2.131 -0.819 1.880
H 1.936 1.049 0.721
O -2.580 0.841 3.032
H 0.812 2.884 -4.019
C 0.441 3.147 -0.371
C -1.639 0.029 2.352
H 0.908 1.460 2.486
H -3.267 1.102 2.416
O -0.572 -0.450 -0.727
C -0.830 0.858 1.343
H 4.340 -3.134 0.658
C 1.503 -1.858 0.790
H -2.712 -2.665 -1.889
N 2.712 -1.888 1.297
N 0.302 4.097 -2.456
C -0.030 1.888 2.138
H 1.849 0.075 -0.751
H -0.615 2.168 3.013
N 1.028 1.840 -2.244
H -1.520 -2.055 0.171
H -2.112 -1.210 -2.698
C -1.885 -1.960 -1.940
N 1.375 -2.733 -0.220
H -0.972 -0.364 3.116
O 0.491 -1.095 1.249
N 0.151 4.196 -1.138
O -0.724 -2.697 -2.303
H -0.118 -2.085 -2.727
S 0.244 3.494 1.337
C 0.074 0.006 0.431
C 3.315 -2.836 0.525
C 0.907 1.938 -0.931
H -1.532 1.381 0.686
N 2.556 -3.372 -0.411
C 0.714 2.936 -2.945

### OCCO[C@@H]1CCC[C@@H]2CCC[C@@H]21, C11H20O2

Harmonic vibrations (cm^-1): 36, 64, 98, 102, 144, 168, 202, 231, 276, 310, 328, 383, 413, 429, 446, 498, 589, 600, 638, 657, 800, 803, 834, 867, 891, 910, 915, 918, 924, 941, 983, 1023, 1035, 1052, 1062, 1075, 1084, 1099, 1116, 1139, 1156, 1163, 1172, 1211, 1224, 1231, 1251, 1261, 1269, 1282, 1292, 1306, 1320, 1330, 1342, 1348, 1357, 1379, 1382, 1383, 1386, 1409, 1409, 1427, 1448, 1491, 1492, 1496, 1499, 1508, 1509, 1513, 1524, 2959, 2993, 3015, 3018, 3019, 3025, 3034, 3044, 3044, 3046, 3058, 3068, 3075, 3081, 3087, 3093, 3098, 3110, 3116, 3816
Zero-point energy: 793.4 kJ/mol
Entropy at 298.15 K (vibrations below 60 cm^-1 counted as 60): 465.0 J/(mol K)
Rotational constants (GHz): 1.447, 0.464, 0.386

33
OCCO[C@@H]1CCC[C@@H]2CCC[C@@H]21
H -0.283 -1.715 0.785
C -1.801 2.235 0.719
O 1.480 -1.152 -0.108
H -0.934 3.080 -1.089
H 0.541 1.303 -1.258
H -2.511 -1.348 -2.204
H -2.330 0.186 1.264
H -1.982 1.011 -1.646
H -0.149 3.627 0.374
H -3.462 0.516 -0.847
H 2.233 -0.111 1.527
H 4.055 -0.869 0.068
C -1.786 0.725 0.483
C 0.076 -0.983 0.047
H 0.012 0.487 1.600
O 3.606 -2.885 0.237
H -0.118 -0.667 -2.060
H 2.945 -2.885 -0.460
C -2.383 0.350 -0.871
H -2.507 -1.765 -0.500
H -0.313 -2.336 -1.553
H 1.357 1.809 0.198
C -0.607 2.761 -0.100
H 4.214 -1.599 1.674
C -2.066 -1.092 -1.242
C 2.208 -1.120 1.103
C -0.558 -1.307 -1.292
H -2.746 2.697 0.432
C 0.378 1.573 -0.216
C 3.606 -1.577 0.772
H 1.751 -1.799 1.832
H -1.644 2.437 1.780
C -0.282 0.413 0.549